**Deprotonation enthalpies, calculated (gas phase, 298.15 K, ±2 kJ/mol)**

COC(=O)CNC(=O)NCCO:

ion formed: atom; deprotonation enthalpy (kJ/mol)
- COC(=O)CNC(=O)[N-]CCO: N; 1452.2
- COC(=O)[CH-]NC(=O)NCCO: C; 1460.1
- COC(=O)C[N-]C(=O)NCCO: N; 1472.9
- COC(=O)CNC(=O)NCC[O-]: O; 1514.1

COC(=O)CNC(=O)NCCl:

- COC(=O)C[N-]C(=O)NCCl: N; 1450.2
- COC(=O)[CH-]NC(=O)NCCl: C; 1468.7

COC(=O)CNC(=O)NCN:

- COC(=O)C[N-]C(=O)NCN: N; 1479.8
- COC(=O)CNC(=O)[N-]CN: N; 1489.3
- COC(=O)[CH-]NC(=O)NCN: C; 1492.0